## Geometry, calculated (isolated molecules, Å, at the energy minimum)

### C1CCC[C@]23CCNC[C@@H]2CC[C@H]3CC1, C14H25N

Rotational constants (GHz): 0.936, 0.499, 0.431

40
C1CCC[C@]23CCNC[C@@H]2CC[C@H]3CC1
C -0.933 2.178 -2.192
C -1.260 0.697 -2.497
C -0.177 -0.364 -2.225
C -0.246 -1.126 -0.889
C 0.185 -0.344 0.365
C 1.686 -0.019 0.292
C 2.510 -1.313 0.323
N 2.195 -2.153 1.479
C 0.773 -2.479 1.627
C 0.052 -1.152 1.679
C -1.395 -0.995 2.107
C -1.533 0.522 1.938
C -0.868 0.801 0.578
C -0.410 2.231 0.361
C 0.046 2.524 -1.068
H -1.874 2.709 -2.023
H -0.512 2.611 -3.102
H -2.177 0.397 -1.988
H -1.503 0.654 -3.560
H 0.816 0.072 -2.361
H -0.267 -1.121 -3.007
H -1.273 -1.479 -0.750
H 0.361 -2.023 -1.005
H 1.965 0.602 1.145
H 1.969 0.520 -0.610
H 3.568 -1.054 0.386
H 2.372 -1.840 -0.630
H 2.747 -2.999 1.437
H 0.650 -3.019 2.567
H 0.380 -3.118 0.825
H 0.621 -0.576 2.420
H -2.084 -1.524 1.444
H -1.576 -1.334 3.127
H -2.564 0.878 1.957
H -0.993 1.024 2.745
H -1.656 0.620 -0.150
H -1.244 2.897 0.607
H 0.396 2.480 1.057
H 0.994 2.025 -1.264
H 0.260 3.593 -1.143

### C1CCC[C@]23CN[C@H]2CCC[C@@H]3CC1, C13H23N

Rotational constants (GHz): 1.046, 0.581, 0.546

37
C1CCC[C@]23CN[C@H]2CCC[C@@H]3CC1
C -2.109 -1.121 1.649
C -2.385 0.139 0.824
C -1.444 1.319 1.089
C 0.018 1.011 1.402
C 0.935 0.542 0.283
C 2.440 0.743 0.609
N 2.641 1.257 -0.764
C 1.195 1.574 -0.855
C 0.565 1.373 -2.216
C 0.600 -0.086 -2.650
C -0.048 -0.960 -1.585
C 0.733 -0.891 -0.271
C 0.266 -1.922 0.773
C -1.234 -2.175 0.967
H -3.064 -1.604 1.863
H -1.688 -0.854 2.622
H -2.381 -0.128 -0.232
H -3.399 0.485 1.029
H -1.496 2.022 0.252
H -1.832 1.860 1.956
H 0.072 0.303 2.232
H 0.453 1.938 1.786
H 2.586 1.500 1.384
H 3.024 -0.146 0.853
H 3.255 2.057 -0.832
H 0.971 2.582 -0.483
H 1.077 2.010 -2.941
H -0.475 1.711 -2.171
H 1.637 -0.395 -2.798
H 0.083 -0.202 -3.604
H -1.084 -0.646 -1.457
H -0.077 -2.002 -1.914
H 1.740 -1.211 -0.555
H 0.729 -1.697 1.738
H 0.689 -2.882 0.466
H -1.680 -2.412 -0.003
H -1.313 -3.092 1.557

### C1CCC[C@]23CN[C@@H]2CCC[C@@H]3CC1, C13H23N

Rotational constants (GHz): 1.057, 0.630, 0.484

37
C1CCC[C@]23CN[C@@H]2CCC[C@@H]3CC1
C 0.417 -1.309 2.742
C 0.592 0.197 2.601
C -0.608 0.964 2.054
C -0.968 0.754 0.576
C 0.222 0.686 -0.401
C 1.138 1.921 -0.174
N 0.209 2.693 -1.058
C -0.084 1.406 -1.725
C -1.344 0.953 -2.410
C -1.033 -0.517 -2.757
C -0.487 -1.356 -1.584
C 0.672 -0.732 -0.767
C 1.159 -1.705 0.316
C 0.179 -2.073 1.439
H 1.319 -1.709 3.212
H -0.406 -1.513 3.434
H 1.468 0.400 1.979
H 0.831 0.602 3.587
H -0.424 2.029 2.209
H -1.488 0.725 2.658
H -1.598 1.595 0.285
H -1.584 -0.137 0.466
H 2.125 1.769 -0.626
H 1.247 2.325 0.828
H 0.669 3.369 -1.655
H 0.746 1.168 -2.408
H -1.561 1.514 -3.320
H -2.209 1.035 -1.752
H -0.292 -0.519 -3.562
H -1.922 -1.010 -3.154
H -1.314 -1.592 -0.912
H -0.145 -2.316 -1.980
H 1.518 -0.611 -1.454
H 2.080 -1.315 0.757
H 1.450 -2.617 -0.210
H 0.273 -3.138 1.658
H -0.849 -1.935 1.107

### C1CCC[C@]23CSCN[C@H]2NC[C@H]3CC1, C12H22N2S

Rotational constants (GHz): 0.873, 0.429, 0.374

37
C1CCC[C@]23CSCN[C@H]2NC[C@H]3CC1
C -1.918 -0.689 2.489
C -2.541 0.064 1.310
C -1.786 1.328 0.862
C -1.050 1.169 -0.469
C 0.202 0.287 -0.571
C 1.413 0.916 0.130
S 2.027 2.438 -0.631
C 2.329 1.660 -2.245
N 1.160 1.081 -2.855
C 0.472 0.053 -2.097
N 1.162 -1.226 -2.221
C 1.073 -1.945 -0.955
C 0.048 -1.180 -0.099
C 0.274 -1.555 1.372
C -0.398 -0.772 2.496
H -2.341 -1.697 2.534
H -2.219 -0.192 3.414
H -3.560 0.333 1.591
H -2.641 -0.604 0.454
H -1.110 1.678 1.645
H -2.505 2.136 0.721
H -1.781 0.780 -1.185
H -0.767 2.162 -0.830
H 1.170 1.171 1.160
H 2.245 0.209 0.161
H 3.091 0.892 -2.106
H 2.736 2.427 -2.900
H 0.509 1.808 -3.114
H -0.510 -0.035 -2.571
H 2.107 -1.097 -2.547
H 0.754 -2.978 -1.106
H 2.037 -1.977 -0.436
H -0.949 -1.508 -0.406
H 1.351 -1.519 1.563
H -0.003 -2.610 1.470
H 0.012 0.237 2.537
H -0.093 -1.243 3.434

### C1CCC[C@]23CSCN[C@@H]2NC[C@H]3CC1, C12H22N2S

Rotational constants (GHz): 0.797, 0.475, 0.380

37
C1CCC[C@]23CSCN[C@@H]2NC[C@H]3CC1
C -1.823 1.991 -1.002
C -1.913 1.897 0.536
C -1.925 0.503 1.183
C -0.604 -0.226 1.443
C 0.235 -0.548 0.203
C -0.571 -1.342 -0.828
S -1.165 -2.912 -0.110
C 0.413 -3.550 0.593
N 1.217 -2.608 1.341
C 1.456 -1.444 0.527
N 2.434 -0.514 1.042
C 2.443 0.488 -0.025
C 0.948 0.768 -0.262
C 0.619 1.321 -1.644
C -0.476 2.384 -1.614
H -2.183 1.064 -1.455
H -2.534 2.757 -1.318
H -1.135 2.516 0.992
H -2.856 2.363 0.824
H -2.589 -0.146 0.604
H -2.407 0.608 2.157
H -0.871 -1.147 1.963
H 0.016 0.358 2.127
H 0.038 -1.562 -1.706
H -1.470 -0.833 -1.167
H 1.016 -3.932 -0.230
H 0.120 -4.384 1.226
H 0.763 -2.347 2.207
H 1.798 -1.848 -0.444
H 3.334 -0.965 1.152
H 2.899 0.098 -0.948
H 2.983 1.385 0.272
H 0.677 1.535 0.462
H 0.344 0.517 -2.331
H 1.519 1.778 -2.066
H -0.654 2.723 -2.637
H -0.096 3.254 -1.068

### C1CCC[C@]23OCS[C@H]2CNC[C@H]3CC1, C12H21NOS

Rotational constants (GHz): 0.831, 0.457, 0.384

36
C1CCC[C@]23OCS[C@H]2CNC[C@H]3CC1
C -1.905 2.012 0.911
C -0.642 2.819 0.607
C 0.458 2.156 -0.224
C 1.143 0.954 0.446
C 0.736 -0.441 -0.060
O 1.127 -1.439 0.894
C 2.526 -1.502 0.981
S 3.219 -1.153 -0.691
C 1.551 -0.800 -1.323
C 1.021 -2.027 -2.070
N -0.407 -2.001 -2.321
C -1.121 -1.858 -1.064
C -0.775 -0.589 -0.280
C -1.616 -0.555 0.996
C -1.697 0.760 1.775
H -2.591 2.685 1.428
H -2.408 1.739 -0.022
H -0.941 3.738 0.098
H -0.202 3.128 1.560
H 0.071 1.881 -1.208
H 1.215 2.918 -0.415
H 2.221 1.043 0.306
H 0.971 0.982 1.521
H 2.920 -0.757 1.673
H 2.799 -2.501 1.307
H 1.609 0.066 -1.986
H 1.563 -2.140 -3.009
H 1.233 -2.912 -1.469
H -0.643 -1.236 -2.943
H -0.898 -2.737 -0.454
H -2.194 -1.866 -1.264
H -1.076 0.246 -0.918
H -1.281 -1.354 1.659
H -2.636 -0.813 0.692
H -0.816 0.892 2.403
H -2.535 0.664 2.468